**Acidities, calculated (isolated molecules, 298.15 K, from a machine-learned potential, ±2 kJ/mol)**

**C=Cc1cccc(C(=O)OCCO)c1**

ion formed,atom,deprotonation enthalpy (kJ/mol)
C=Cc1cccc(C(=O)OCC[O-])c1,O,1544.1

**O=CCC(=O)B(O)O**

ion formed,atom,deprotonation enthalpy (kJ/mol)
O=C[CH-]C(=O)B(O)O,C,1337.6
O=CCC(=O)B([O-])O,O,1428.2

**NC(C(=O)OCCc1ccccc1)C1CC1**

ion formed,atom,deprotonation enthalpy (kJ/mol)
N[C-](C(=O)OCCc1ccccc1)C1CC1,C,1531.7
[NH-]C(C(=O)OCCc1ccccc1)C1CC1,N,1605.3